Reaction enthalpies from bond strengths (calculated, isolated molecules, 298.15 K, bond dissociation enthalpies in kcal/mol, ±0.5 kcal/mol)

CC(=O)Oc1cccc(C(=O)NCCl)c1 + BrBr → Br + CC(=O)Oc1cccc(C(=O)NC(Cl)Br)c1; broken H-C in CC(=O)Oc1cccc(C(=O)NCCl)c1 95.1, Br-Br in BrBr 46.0; formed H-Br in Br 87.2, C-Br in CC(=O)Oc1cccc(C(=O)NC(Cl)Br)c1 61.5; ΔH 141.1 - 148.7 = -7.6 kcal/mol

COC1CCCC(CO)C1 + N → NO + COC1CCCC(C)C1; broken O-C in COC1CCCC(CO)C1 94.4, N-H in N 107.2; formed O-N in NO 63.6, C-H in COC1CCCC(C)C1 101.8; ΔH 201.6 - 165.4 = 36.2 kcal/mol

N#CC(N)C(=O)OCO + ClCl → Cl + N#CC(N)(Cl)C(=O)OCO; broken H-C in N#CC(N)C(=O)OCO 72.8, Cl-Cl in ClCl 57.8; formed H-Cl in Cl 103.0, C-Cl in N#CC(N)(Cl)C(=O)OCO 54.6; ΔH 130.6 - 157.6 = -27.0 kcal/mol

OCCc1nn[nH]n1 + F → OCCF + c1nn[nH]n1; broken C-C in OCCc1nn[nH]n1 116.9, F-H in F 136.3; formed C-F in OCCF 113.8, C-H in c1nn[nH]n1 121.9; ΔH 253.2 - 235.7 = 17.5 kcal/mol